Vibrations, calculated (gas phase, harmonic)

CC(C)O[C@@]1(CS(C)(=O)=O)[C@H](C)CC[C@H]1C=O, C12H22O4S:

Vibrational wavenumbers, cm⁻¹: 32, 68, 78, 86, 93, 122, 134, 164, 187, 197, 205, 211, 224, 231, 244, 250, 278, 288, 304, 335, 348, 391, 406, 415, 455, 470, 485, 529, 561, 573, 610, 662, 714, 731, 790, 828, 855, 895, 911, 930, 938, 944, 950, 971, 984, 987, 1005, 1010, 1019, 1069, 1080, 1102, 1141, 1152, 1160, 1166, 1171, 1196, 1207, 1225, 1234, 1258, 1299, 1320, 1321, 1333, 1352, 1364, 1368, 1371, 1377, 1390, 1394, 1411, 1417, 1419, 1425, 1438, 1455, 1466, 1488, 1492, 1502, 1505, 1510, 1512, 1515, 1519, 1763, 3001, 3026, 3034, 3042, 3044, 3052, 3059, 3062, 3065, 3067, 3071, 3098, 3108, 3113, 3114, 3118, 3123, 3131, 3139, 3147, 3167, 3201
Zero-point energy: 879 kJ/mol
Entropy at 298.15 K (vibrations below 60 cm^-1 counted as 60): 575.8 J/(mol K)
Rotational constants (GHz): 0.512, 0.359, 0.341

CC(C)O[C@]1(CS(C)(=O)=O)[C@H](C)CC[C@@H]1C=O, C12H22O4S:

Vibrational wavenumbers, cm⁻¹: 38, 49, 71, 75, 94, 115, 119, 127, 150, 177, 188, 204, 216, 218, 223, 230, 248, 265, 312, 324, 361, 366, 388, 412, 424, 480, 486, 522, 528, 598, 630, 676, 681, 768, 785, 810, 834, 856, 911, 921, 932, 944, 947, 967, 982, 1004, 1010, 1020, 1054, 1078, 1087, 1109, 1146, 1153, 1162, 1169, 1177, 1205, 1209, 1242, 1254, 1264, 1292, 1301, 1316, 1328, 1353, 1367, 1371, 1374, 1379, 1394, 1402, 1410, 1414, 1422, 1424, 1448, 1463, 1464, 1483, 1490, 1491, 1501, 1504, 1510, 1512, 1516, 1759, 2911, 3033, 3037, 3040, 3042, 3053, 3057, 3060, 3066, 3068, 3093, 3099, 3114, 3117, 3118, 3119, 3122, 3128, 3132, 3136, 3167, 3176
Zero-point energy: 877 kJ/mol
Entropy at 298.15 K (vibrations below 60 cm^-1 counted as 60): 589.8 J/(mol K)
Rotational constants (GHz): 0.566, 0.349, 0.330

O=C(O)/C=C/[C@@H]1C[C@@H]1Oc1ccccc1, C12H12O3:

Vibrational wavenumbers, cm⁻¹: 31, 35, 45, 68, 118, 140, 152, 204, 241, 316, 341, 382, 420, 435, 502, 524, 536, 599, 621, 637, 646, 703, 751, 765, 802, 834, 837, 848, 881, 904, 922, 949, 979, 998, 1010, 1015, 1023, 1038, 1047, 1056, 1102, 1137, 1142, 1169, 1176, 1190, 1206, 1234, 1265, 1286, 1312, 1329, 1357, 1368, 1395, 1433, 1490, 1494, 1532, 1639, 1652, 1707, 1799, 3142, 3147, 3176, 3185, 3186, 3192, 3201, 3205, 3213, 3220, 3244, 3779
Zero-point energy: 566 kJ/mol
Entropy at 298.15 K (vibrations below 60 cm^-1 counted as 60): 488.7 J/(mol K)
Rotational constants (GHz): 1.482, 0.235, 0.210